Geometry and vibrations (calculated, isolated molecules, Å, at the energy minimum)

**c1cnc2c(n1)C[C@H]1CCCN[C@@H]21, C10H13N3**

Vibrational wavenumbers, cm⁻¹: 91, 108, 170, 212, 272, 321, 348, 375, 440, 458, 487, 518, 563, 625, 640, 667, 769, 792, 805, 852, 863, 880, 893, 913, 932, 950, 984, 1007, 1046, 1072, 1076, 1095, 1132, 1146, 1171, 1182, 1196, 1203, 1237, 1254, 1261, 1299, 1309, 1336, 1353, 1366, 1371, 1381, 1398, 1408, 1424, 1473, 1483, 1488, 1494, 1497, 1510, 1604, 1622, 2936, 2986, 3020, 3037, 3044, 3051, 3071, 3090, 3095, 3113, 3180, 3198, 3531
Zero-point energy: 140.4 kcal/mol
Entropy at 298.15 K (vibrations below 60 cm^-1 counted as 60): 401.5 J/(mol K)
Rotational constants (GHz): 1.992, 0.592, 0.507

26
c1cnc2c(n1)C[C@H]1CCCN[C@@H]21 C10H13N3
C 2.203 0.858 -0.071
H -0.030 -2.111 -1.027
H 0.361 0.294 1.915
H 2.213 -1.292 -1.768
C -3.660 0.368 0.936
H 0.456 1.969 -0.622
H 2.369 -0.858 1.241
C 2.626 -0.578 0.218
H 2.198 -2.558 -0.531
H -4.592 0.499 1.469
N -2.518 -0.433 -1.013
C -0.047 1.042 1.232
C -1.440 0.650 0.836
C 1.916 -1.526 -0.733
H 3.707 -0.675 0.110
C -3.647 -0.249 -0.307
H -4.566 -0.605 -0.752
C 0.688 1.024 -0.123
C -0.024 -0.082 -0.931
H -0.008 2.012 1.725
N -2.549 0.828 1.536
N 0.480 -1.393 -0.528
H 2.615 1.150 -1.042
C -1.432 0.033 -0.422
H 0.055 0.089 -2.012
H 2.624 1.543 0.667

**c1cnc2c(n1)C[C@H]1CCNCC[C@@H]1CO2, C12H17N3O**

Vibrational wavenumbers, cm⁻¹: 52, 69, 116, 140, 166, 227, 255, 274, 296, 326, 343, 373, 384, 416, 449, 498, 527, 544, 575, 603, 613, 635, 723, 766, 787, 826, 854, 868, 874, 900, 915, 952, 961, 975, 982, 1014, 1050, 1060, 1094, 1098, 1108, 1112, 1133, 1148, 1186, 1189, 1205, 1228, 1244, 1256, 1267, 1280, 1299, 1305, 1315, 1323, 1331, 1361, 1374, 1378, 1397, 1402, 1407, 1415, 1427, 1455, 1469, 1480, 1486, 1493, 1501, 1506, 1510, 1523, 1587, 1618, 2956, 2971, 2989, 3011, 3019, 3029, 3030, 3041, 3050, 3068, 3071, 3076, 3102, 3103, 3182, 3200, 3562
Zero-point energy: 179.8 kcal/mol
Entropy at 298.15 K (vibrations below 60 cm^-1 counted as 60): 465.6 J/(mol K)
Rotational constants (GHz): 1.339, 0.319, 0.274

33
c1cnc2c(n1)C[C@H]1CCNCC[C@@H]1CO2 C12H17N3O
C 1.609 0.017 -1.777
O 0.907 2.129 -0.924
C -0.384 1.777 -0.416
H 1.960 1.685 -5.119
H 0.211 1.055 1.503
C 1.847 1.207 -4.155
C -2.089 0.313 2.600
H 1.061 -1.458 1.956
H -2.367 -0.160 0.515
C -0.992 -1.858 2.260
H 2.167 -0.017 0.268
C 0.201 -1.702 1.326
H -2.397 1.538 0.900
H 2.425 -0.754 -4.820
C -1.873 0.604 1.120
H -0.571 -1.029 -0.565
H 1.937 -1.594 -0.491
C 2.109 -0.140 -3.989
H -1.905 -2.100 1.698
H -1.942 1.228 3.177
H -1.027 1.483 -1.253
H -0.778 2.703 -0.001
H -0.792 -2.712 2.907
N -1.152 -0.680 3.106
C -0.407 0.707 0.670
H -1.426 -0.954 4.037
H 0.412 -2.669 0.860
N 1.436 1.980 -3.140
H -3.137 0.009 2.730
C 1.313 1.377 -1.977
C 0.120 -0.660 0.204
C 1.527 -0.587 -0.412
N 1.998 -0.741 -2.797

**c1cnc2c(n1)CC2, C6H6N2**

Vibrational wavenumbers, cm⁻¹: 190, 229, 388, 452, 487, 556, 693, 757, 759, 783, 863, 905, 908, 981, 1046, 1046, 1079, 1152, 1154, 1189, 1194, 1218, 1288, 1350, 1394, 1463, 1482, 1486, 1594, 1640, 3080, 3084, 3133, 3146, 3184, 3200
Zero-point energy: 69.4 kcal/mol
Entropy at 298.15 K (vibrations below 60 cm^-1 counted as 60): 314.6 J/(mol K)
Rotational constants (GHz): 4.590, 2.275, 1.551

14
c1cnc2c(n1)CC2 C6H6N2
C 1.995 -0.829 0.161
N 0.967 -1.009 1.019
C -0.173 0.418 -0.547
H 2.923 -1.327 0.406
H -1.675 0.470 1.920
C -1.622 0.796 -0.317
C 1.922 -0.054 -0.998
C -1.540 -0.084 0.994
N 0.814 0.608 -1.399
H -2.320 0.429 -1.067
H -1.798 1.855 -0.140
H 2.795 0.037 -1.630
C -0.100 -0.354 0.607
H -2.188 -0.958 0.992

**c1cnc2c(n1)CCCCC2, C9H12N2**

Vibrational wavenumbers, cm⁻¹: 99, 104, 209, 254, 313, 333, 365, 431, 452, 516, 530, 596, 613, 704, 809, 821, 833, 841, 874, 893, 940, 974, 983, 988, 1042, 1088, 1104, 1115, 1126, 1176, 1183, 1242, 1247, 1268, 1278, 1297, 1310, 1372, 1377, 1380, 1394, 1402, 1447, 1476, 1486, 1490, 1496, 1496, 1502, 1587, 1614, 3014, 3022, 3023, 3030, 3032, 3068, 3076, 3080, 3111, 3112, 3176, 3194
Zero-point energy: 125.0 kcal/mol
Entropy at 298.15 K (vibrations below 60 cm^-1 counted as 60): 381.9 J/(mol K)
Rotational constants (GHz): 2.171, 0.951, 0.716

23
c1cnc2c(n1)CCCCC2 C9H12N2
C 1.368 -1.246 -0.793
H 2.466 0.533 -1.253
H 1.315 -1.867 1.277
H -0.456 0.465 -2.131
H 0.955 1.923 0.141
N -0.974 -1.288 1.814
H 0.680 1.769 -2.409
C 0.421 0.968 -1.714
H -3.731 0.624 1.835
C -2.725 0.304 1.600
C 1.594 -0.002 -1.644
H 2.244 -1.889 -0.887
H -0.562 2.495 -0.544
H 0.520 -1.816 -1.181
H -2.808 -1.524 2.734
C -0.761 0.711 0.523
C 0.042 1.607 -0.374
N -2.002 1.106 0.813
C 1.145 -0.963 0.697
C -0.243 -0.497 1.028
H 1.853 -0.313 -2.658
C -2.215 -0.883 2.096
H 1.873 -0.217 1.030